Heats of reaction (calculated, gas phase, 298.15 K, from a machine-learned potential, ±0.02 eV)

reaction,reaction enthalpy (eV),ΔG (eV)
O=Cc1nn[nH]n1 + methanol (CO) → COC(O)c1nn[nH]n1,-0.571,-0.030